**Calculated reaction energies (isolated molecules, 298.15 K, ±3 kJ/mol)**

reaction: type, heat of reaction (kJ/mol), ΔG (kJ/mol)
COC(CO)CC(F)F ⇌ C=C(CC(F)F)OC + water (O): loss of water, 18, -28
COC(CO)CC(F)F + chlorine (ClCl) ⇌ COC(Cl)(CO)CC(F)F + hydrogen chloride (Cl): chlorination of a saturated carbon, -136, -128
COC(CO)CC(F)F + chlorine (ClCl) ⇌ COC(CO)C(Cl)C(F)F + hydrogen chloride (Cl): chlorination of a saturated carbon, -101, -97
COC(CO)CC(F)F + methane (C) ⇌ CCC(CO)OC + FCF: exchange of groups with methane, 41, 33
COC(CO)CC(F)F + methane (C) ⇌ CCC(F)F + COCCO: exchange of groups with methane, 21, 12
COC(CO)CC(F)F ⇌ COC(C=O)CC(F)F + hydrogen ([H][H]): loss of hydrogen from the alcohol, 86, 48
CC(=O)ON=C[SiH3] + methane (C) ⇌ ethane (CC) + O=CON=C[SiH3]: exchange of groups with methane, 36, 32
CC(=O)ON=C[SiH3] + hydrogen ([H][H]) ⇌ CC(=O)ONC[SiH3]: hydrogenation of the C=N bond, -82, -50
CC(=O)ON=C[SiH3] + chlorine (ClCl) ⇌ O=C(CCl)ON=C[SiH3] + hydrogen chloride (Cl): chlorination of a saturated carbon, -92, -89
Oc1cnc(S)nc1 + nitric acid (O[N+](=O)[O-]) ⇌ O=[N+]([O-])c1nc(S)ncc1O + water (O): nitration of the aromatic ring with nitric acid, -126, -118
Oc1cnc(S)nc1 + chlorine (ClCl) ⇌ Oc1cnc(S)nc1Cl + hydrogen chloride (Cl): chlorination of the aromatic ring, -135, -132